**Bond lengths and angles (calculated, gas phase, atoms numbered as in the SMILES, hydrogens last)**

CC(=O)NCN(C)/C=C\c1ccco1

| bond | length (Å) |
| --- | --- |
| C1-C2 | 1.509 |
| C2=O3 | 1.220 |
| C2-N4 | 1.360 |
| N4-C5 | 1.446 |
| C5-N6 | 1.440 |
| N6-C7 | 1.452 |
| N6-C8 | 1.369 |
| C8=C9 | 1.356 |
| C9-C10 | 1.446 |
| C10:C11 | 1.365 |
| C11:C12 | 1.429 |
| C12:C13 | 1.352 |
| C13:O14 | 1.367 |
| O14:C10 | 1.371 |

| angle | value (degrees) |
| --- | --- |
| C1-C2-O3 | 121.9 |
| C1-C2-N4 | 115.2 |
| O3-C2-N4 | 122.8 |
| C2-N4-C5 | 122.2 |
| N4-C5-N6 | 114.6 |
| C5-N6-C7 | 115.7 |
| C5-N6-C8 | 123.8 |
| C7-N6-C8 | 117.5 |
| N6-C8-C9 | 134.3 |
| C8-C9-C10 | 134.6 |
| C9-C10-C11 | 129.7 |
| C9-C10-O14 | 121.2 |
| C11-C10-O14 | 109.0 |
| C10-C11-C12 | 107.1 |

CC(=O)O/C=C/N(C)CC(C)C

| bond | length (Å) |
| --- | --- |
| C1-C2 | 1.499 |
| C2=O3 | 1.204 |
| C2-O4 | 1.349 |
| O4-C5 | 1.395 |
| C5=C6 | 1.338 |
| C6-N7 | 1.380 |
| N7-C8 | 1.442 |
| N7-C9 | 1.451 |
| C9-C10 | 1.531 |
| C10-C11 | 1.523 |
| C10-C12 | 1.522 |

| angle | value (degrees) |
| --- | --- |
| C1-C2-O3 | 125.4 |
| C1-C2-O4 | 110.6 |
| O3-C2-O4 | 124.0 |
| C2-O4-C5 | 116.6 |
| O4-C5-C6 | 117.0 |
| C5-C6-N7 | 125.7 |
| C6-N7-C8 | 117.0 |
| C6-N7-C9 | 118.1 |
| C8-N7-C9 | 116.4 |
| N7-C9-C10 | 116.2 |
| C9-C10-C11 | 109.1 |
| C9-C10-C12 | 112.0 |
| C11-C10-C12 | 111.0 |

CC(=O)O/C=C\N(C)CC(C)C

| bond | length (Å) |
| --- | --- |
| C1-C2 | 1.499 |
| C2=O3 | 1.202 |
| C2-O4 | 1.353 |
| O4-C5 | 1.393 |
| C5=C6 | 1.340 |
| C6-N7 | 1.378 |
| N7-C8 | 1.448 |
| N7-C9 | 1.451 |
| C9-C10 | 1.531 |
| C10-C11 | 1.523 |
| C10-C12 | 1.522 |

| angle | value (degrees) |
| --- | --- |
| C1-C2-O3 | 125.7 |
| C1-C2-O4 | 110.2 |
| O3-C2-O4 | 124.1 |
| C2-O4-C5 | 116.7 |
| O4-C5-C6 | 122.7 |
| C5-C6-N7 | 131.8 |
| C6-N7-C8 | 120.7 |
| C6-N7-C9 | 117.5 |
| C8-N7-C9 | 115.5 |
| N7-C9-C10 | 115.8 |
| C9-C10-C11 | 109.1 |
| C9-C10-C12 | 111.8 |
| C11-C10-C12 | 111.1 |

CC(=O)O/C=C/N(C)CC(F)(F)F

| bond | length (Å) |
| --- | --- |
| C1-C2 | 1.498 |
| C2=O3 | 1.202 |
| C2-O4 | 1.353 |
| O4-C5 | 1.390 |
| C5=C6 | 1.335 |
| C6-N7 | 1.388 |
| N7-C8 | 1.447 |
| N7-C9 | 1.435 |
| C9-C10 | 1.519 |
| C10-F11 | 1.339 |
| C10-F12 | 1.335 |
| C10-F13 | 1.338 |

| angle | value (degrees) |
| --- | --- |
| C1-C2-O3 | 125.8 |
| C1-C2-O4 | 110.3 |
| O3-C2-O4 | 123.8 |
| C2-O4-C5 | 116.6 |
| O4-C5-C6 | 117.2 |
| C5-C6-N7 | 125.1 |
| C6-N7-C8 | 117.2 |
| C6-N7-C9 | 117.0 |
| C8-N7-C9 | 117.8 |
| N7-C9-C10 | 115.4 |
| C9-C10-F11 | 110.2 |
| C9-C10-F12 | 112.0 |
| C9-C10-F13 | 112.0 |
| F11-C10-F12 | 107.6 |

CC(=O)O/C=C\N(C)CC(F)(F)F

| bond | length (Å) |
| --- | --- |
| C1-C2 | 1.497 |
| C2=O3 | 1.200 |
| C2-O4 | 1.359 |
| O4-C5 | 1.388 |
| C5=C6 | 1.337 |
| C6-N7 | 1.387 |
| N7-C8 | 1.452 |
| N7-C9 | 1.436 |
| C9-C10 | 1.520 |
| C10-F11 | 1.342 |
| C10-F12 | 1.340 |
| C10-F13 | 1.333 |

| angle | value (degrees) |
| --- | --- |
| C1-C2-O3 | 126.2 |
| C1-C2-O4 | 110.1 |
| O3-C2-O4 | 123.7 |
| C2-O4-C5 | 116.7 |
| O4-C5-C6 | 122.4 |
| C5-C6-N7 | 131.8 |
| C6-N7-C8 | 116.2 |
| C6-N7-C9 | 121.7 |
| C8-N7-C9 | 116.8 |
| N7-C9-C10 | 115.1 |
| C9-C10-F11 | 111.8 |
| C9-C10-F12 | 110.1 |
| C9-C10-F13 | 112.9 |
| F11-C10-F12 | 107.1 |